Computed electron affinities of radicals (isolated molecules, 298.15 K, from a machine-learned potential, ±0.02 eV)

radical	anion	electron affinity (eV)
[NH]C1CCCCCO1	[NH-]C1CCCCCO1	1.388
CCC1C[CH]C(=O)C(C=O)C1	CCC1C[CH-]C(=O)C(C=O)C1	2.058
[CH2]C(=O)C1CC(Cc2ccccc2)OC1=O	[CH2-]C(=O)C1CC(Cc2ccccc2)OC1=O	2.278
[CH2]S(=O)(=O)c1cccc(CCl)c1	[CH2-]S(=O)(=O)c1cccc(CCl)c1	2.506
C#CN1C[C](S(C)(=O)=O)CC1=O	C#CN1C[C-](S(C)(=O)=O)CC1=O	2.572
CCC1CCC(=O)[C](C=O)C1	CCC1CCC(=O)[C-](C=O)C1	2.672
C#CN1CC(S(C)(=O)=O)[CH]C1=O	C#CN1CC(S(C)(=O)=O)[CH-]C1=O	2.754
C#CN1CC(S([CH2])(=O)=O)CC1=O	C#CN1CC(S([CH2-])(=O)=O)CC1=O	2.864
[CH2]S(=O)(=O)CC(=O)Nc1cccc(Br)c1	[CH2-]S(=O)(=O)CC(=O)Nc1cccc(Br)c1	2.974
C1=c2cccnc2=N[N]1	c1cnc2n[n-]cc2c1	3.118
[C]#CN1CC(S(C)(=O)=O)CC1=O	[C-]#CN1CC(S(C)(=O)=O)CC1=O	3.331
CS(=O)(=O)[CH]C(=O)Nc1cccc(Br)c1	CS(=O)(=O)[CH-]C(=O)Nc1cccc(Br)c1	3.461
CS(=O)(=O)CC(=O)[N]c1cccc(Br)c1	CS(=O)(=O)CC(=O)[N-]c1cccc(Br)c1	3.478